# Computed interaction energies (isolated molecules, molecules kept rigid in the shapes that they have in contact, zero with the same shapes far apart, from a machine-learned potential, ±0.1 kcal/mol)

## CC(C)(C)C=O and Br, O···Br

distance (Å)	interaction energy (kcal/mol)
2.85	-2.2
3.05	-5.6
3.25	-6.3
3.45	-5.9
3.65	-5.1
3.95	-3.8
4.25	-2.8
4.75	-1.6
5.25	-1.0
6.25	-0.4
7.25	-0.2
9.25	-0.1

## NC(=S)NC=O and C=C, S···C

distance (Å)	interaction energy (kcal/mol)
3.49	-3.2
3.69	-4.5
3.89	-4.8
4.09	-4.6
4.29	-4.1
4.59	-3.3
4.89	-2.5
5.39	-1.6
5.89	-1.0
6.89	-0.4
7.89	-0.2
9.89	0.0

## COC=O and CCCC, C···C

distance (Å)	interaction energy (kcal/mol)
3.10	-0.8
3.30	-2.2
3.50	-2.6
3.70	-2.4
3.90	-2.0
4.20	-1.5
4.50	-1.1
5.00	-0.6
5.50	-0.3
6.50	-0.1
7.50	-0.1
9.50	0.0

## CO/C=C/Cl and CCO, O···H

distance (Å)	interaction energy (kcal/mol)
1.61	-1.1
1.81	-4.1
2.01	-4.7
2.21	-4.4
2.41	-3.8
2.71	-2.8
3.01	-2.0
3.51	-1.1
4.01	-0.7
5.01	-0.3
6.01	-0.1
8.01	0.0